Effects of one substituent, computed (gas phase, 298.15 K, from a machine-learned potential, ±0.03 eV)

**Bond dissociation enthalpy**

substituent: molecule; product; bond dissociation enthalpy (eV)
2-furyl: CCCc1ccco1; [CH2]C + [CH2]c1ccco1; 3.202
phenyl: CCCc1ccccc1; [CH2]C + [CH2]c1ccccc1; 3.330
4-fluorophenyl: CCCc1ccc(F)cc1; [CH2]C + [CH2]c1ccc(F)cc1; 3.336
propynyl: CC#CCCC; [CH2]C#CC + [CH2]C; 3.364
ethynyl: C#CCCC; C#C[CH2] + [CH2]C; 3.390
acetamido: CCCNC(C)=O; [CH2]C + [CH2]NC(C)=O; 3.590
mercapto: CCCS; [CH2]C + [CH2]S; 3.592
dimethylphosphino: CCCP(C)C; [CH2]C + [CH2]P(C)C; 3.613
nitroamino: CCCN[N+](=O)[O-]; [CH2]C + [CH2]N[N+](=O)[O-]; 3.636
azidocarbonyl: CCCC(=O)N=[N+]=[N-]; [CH2]C + [CH2]C(=O)N=[N+]=[N-]; 3.677
cyclopropyl: CCCC1CC1; [CH2]C + [CH2]C1CC1; 3.720
methoxy: CCCOC; [CH2]C + [CH2]OC; 3.734
oxiranyl: CCCC1CO1; [CH2]C + [CH2]C1CO1; 3.761
cyclobutyl: CCCC1CCC1; [CH2]C + [CH2]C1CCC1; 3.803
phenoxy: CCCOc1ccccc1; [CH2]C + [CH2]Oc1ccccc1; 3.806
isopropyl: CCCC(C)C; [CH2]C + [CH2]C(C)C; 3.824
2-hydroxyethyl: CCCCCO; [CH2]C + [CH2]CCO; 3.831
aminomethyl: CCCCN; [CH2]C + [CH2]CN; 3.842
hydroxymethyl: 1-butanol (CCCCO); [CH2]C + [CH2]CO; 3.845
carboxymethyl: CCCCC(=O)O; [CH2]C + [CH2]CC(=O)O; 3.854
H: propane (CCC); [CH3] + [CH2]C; 3.859
acetoxy: CCCOC(C)=O; [CH2]C + [CH2]OC(C)=O; 3.865
fluoromethyl: CCCCF; [CH2]C + [CH2]CF; 3.889
methylsulfonyloxy: CCCOS(C)(=O)=O; [CH2]C + [CH2]OS(C)(=O)=O; 3.924
trifluoromethoxy: CCCOC(F)(F)F; [CH2]C + [CH2]OC(F)(F)F; 3.947

4-cyanophenyl: N#Cc1ccc(C(O)Cc2ccc(F)cc2)cc1; N#Cc1ccc([C](O)Cc2ccc(F)cc2)cc1 + [H]; 3.565
methoxycarbonyl: COC(=O)C(O)Cc1ccc(F)cc1; COC(=O)[C](O)Cc1ccc(F)cc1 + [H]; 3.646
silyl: OC([SiH3])Cc1ccc(F)cc1; O[C]([SiH3])Cc1ccc(F)cc1 + [H]; 3.857
acetamido: CC(=O)NC(O)Cc1ccc(F)cc1; CC(=O)N[C](O)Cc1ccc(F)cc1 + [H]; 3.978
fluoromethyl: OC(CF)Cc1ccc(F)cc1; O[C](CF)Cc1ccc(F)cc1 + [H]; 4.101
H: OCCc1ccc(F)cc1; O[CH]Cc1ccc(F)cc1 + [H]; 4.135

**Deprotonation enthalpy**

substituent: molecule; product; deprotonation enthalpy (eV)
methylsulfonyl: CS(=O)(=O)CNS(=O)(=O)c1cccc(O)c1; CS(=O)(=O)C[N-]S(=O)(=O)c1cccc(O)c1; 14.151
carboxy: O=C(O)CNS(=O)(=O)c1cccc(O)c1; O=C(O)C[N-]S(=O)(=O)c1cccc(O)c1; 14.155
nitro: O=[N+]([O-])CNS(=O)(=O)c1cccc(O)c1; O=[N+]([O-])C[N-]S(=O)(=O)c1cccc(O)c1; 14.244
cyano: N#CCNS(=O)(=O)c1cccc(O)c1; N#CC[N-]S(=O)(=O)c1cccc(O)c1; 14.289
chloro: O=S(=O)(NCCl)c1cccc(O)c1; O=S(=O)([N-]CCl)c1cccc(O)c1; 14.303
carbamoyl: NC(=O)CNS(=O)(=O)c1cccc(O)c1; NC(=O)C[N-]S(=O)(=O)c1cccc(O)c1; 14.360
trifluoromethyl: O=S(=O)(NCC(F)(F)F)c1cccc(O)c1; O=S(=O)([N-]CC(F)(F)F)c1cccc(O)c1; 14.378
fluoro: O=S(=O)(NCF)c1cccc(O)c1; O=S(=O)([N-]CF)c1cccc(O)c1; 14.477
acetamido: CC(=O)NCNS(=O)(=O)c1cccc(O)c1; CC(=O)NC[N-]S(=O)(=O)c1cccc(O)c1; 14.478
formyl: O=CCNS(=O)(=O)c1cccc(O)c1; O=CC[N-]S(=O)(=O)c1cccc(O)c1; 14.495
acetyl: CC(=O)CNS(=O)(=O)c1cccc(O)c1; CC(=O)C[N-]S(=O)(=O)c1cccc(O)c1; 14.551
hydroxymethyl: O=S(=O)(NCCO)c1cccc(O)c1; O=S(=O)([N-]CCO)c1cccc(O)c1; 14.569
methylthio: CSCNS(=O)(=O)c1cccc(O)c1; CSC[N-]S(=O)(=O)c1cccc(O)c1; 14.592
mercapto: O=S(=O)(NCS)c1cccc(O)c1; O=S(=O)([N-]CS)c1cccc(O)c1; 14.603
acetoxy: CC(=O)OCNS(=O)(=O)c1cccc(O)c1; CC(=O)OC[N-]S(=O)(=O)c1cccc(O)c1; 14.605
hydroxy: O=S(=O)(NCO)c1cccc(O)c1; O=S(=O)([N-]CO)c1cccc(O)c1; 14.607
methoxy: COCNS(=O)(=O)c1cccc(O)c1; COC[N-]S(=O)(=O)c1cccc(O)c1; 14.661
ethynyl: C#CCNS(=O)(=O)c1cccc(O)c1; C#CC[N-]S(=O)(=O)c1cccc(O)c1; 14.675
methoxycarbonyl: COC(=O)CNS(=O)(=O)c1cccc(O)c1; COC(=O)C[N-]S(=O)(=O)c1cccc(O)c1; 14.690
phenyl: O=S(=O)(NCc1ccccc1)c1cccc(O)c1; O=S(=O)([N-]Cc1ccccc1)c1cccc(O)c1; 14.712
amino: NCNS(=O)(=O)c1cccc(O)c1; NC[N-]S(=O)(=O)c1cccc(O)c1; 14.714
dimethylamino: CN(C)CNS(=O)(=O)c1cccc(O)c1; CN(C)C[N-]S(=O)(=O)c1cccc(O)c1; 14.719
vinyl: C=CCNS(=O)(=O)c1cccc(O)c1; C=CC[N-]S(=O)(=O)c1cccc(O)c1; 14.731
aminomethyl: NCCNS(=O)(=O)c1cccc(O)c1; NCC[N-]S(=O)(=O)c1cccc(O)c1; 14.746
tert-butyl: CC(C)(C)CNS(=O)(=O)c1cccc(O)c1; CC(C)(C)C[N-]S(=O)(=O)c1cccc(O)c1; 14.749
isopropyl: CC(C)CNS(=O)(=O)c1cccc(O)c1; CC(C)C[N-]S(=O)(=O)c1cccc(O)c1; 14.786
ethyl: CCCNS(=O)(=O)c1cccc(O)c1; CCC[N-]S(=O)(=O)c1cccc(O)c1; 14.809
cyclopropyl: O=S(=O)(NCC1CC1)c1cccc(O)c1; O=S(=O)([N-]CC1CC1)c1cccc(O)c1; 14.830
methyl: CCNS(=O)(=O)c1cccc(O)c1; CC[N-]S(=O)(=O)c1cccc(O)c1; 14.843
H: CNS(=O)(=O)c1cccc(O)c1; C[N-]S(=O)(=O)c1cccc(O)c1; 14.870